## Bond lengths and angles (calculated, isolated molecules, atoms numbered as in the SMILES, hydrogens last)

### C=C(CO/C=C/c1ccncc1)CC(=O)O

bond	length (Å)
C1=C2	1.330
C2-C3	1.504
C3-O4	1.415
O4-C5	1.355
C5=C6	1.339
C6-C7	1.462
C7:C8	1.399
C8:C9	1.386
C9:N10	1.338
N10:C11	1.335
C11:C12	1.389
C2-C13	1.500
C13-C14	1.509
C14=O15	1.203
C14-O16	1.346
C12:C7	1.396

angle	value (degrees)
C1-C2-C3	123.1
C1-C2-C13	122.1
C3-C2-C13	114.8
C2-C3-O4	114.3
C3-O4-C5	117.1
O4-C5-C6	127.2
C5-C6-C7	123.7
C6-C7-C8	124.7
C6-C7-C12	119.0
C8-C7-C12	116.3
C7-C8-C9	119.5
C8-C9-N10	124.4
C9-N10-C11	116.0
N10-C11-C12	124.0

### C=C(Cl)CO/C=C/C1CCC1

bond	length (Å)
C1=C2	1.326
C2-Cl3	1.735
C2-C4	1.495
C4-O5	1.407
O5-C6	1.360
C6=C7	1.335
C7-C8	1.486
C8-C9	1.550
C9-C10	1.543
C10-C11	1.543
C11-C8	1.550

angle	value (degrees)
C1-C2-Cl3	121.5
C1-C2-C4	126.7
Cl3-C2-C4	111.7
C2-C4-O5	108.9
C4-O5-C6	115.6
O5-C6-C7	128.0
C6-C7-C8	122.1
C7-C8-C9	119.1
C7-C8-C11	119.2
C9-C8-C11	87.4
C8-C9-C10	88.4
C9-C10-C11	87.9
C10-C11-C8	88.4